Conformers, calculated (isolated molecules, atoms numbered as in the SMILES, hydrogens last, ±0.1 kcal/mol)

**N#C/C=C/C=C\C=C/Cl**

conformer: shape | ΔE (kcal/mol)
1: C3-C4-C5-C6 180°; C5-C6-C7-C8 -179° | 0.00
2: C3-C4-C5-C6 -39°; C5-C6-C7-C8 173° | 3.28
3: C3-C4-C5-C6 177°; C5-C6-C7-C8 -55° | 3.57
4: C3-C4-C5-C6 -46°; C5-C6-C7-C8 -53° | 7.69

**NC(=O)c1ccccc1S(N)(=O)=O**

1: H14-N1-C2-O3 163°; N1-C2-C4-C5 -52°; C8-C9-S10-N11 -107°; C9-S10-N11-H20 152°; hydrogen bond N11-H···O3 2.04 Å | 0.00
2: H14-N1-C2-O3 -169°; N1-C2-C4-C5 -143°; C8-C9-S10-N11 -129°; C9-S10-N11-H20 -101°; hydrogen bond N1-H···O12 2.01 Å | 1.72
3: H14-N1-C2-O3 171°; N1-C2-C4-C5 -133°; C8-C9-S10-N11 -9°; C9-S10-N11-H20 120°; hydrogen bond N1-H···O13 2.05 Å | 3.63
4: H14-N1-C2-O3 7°; N1-C2-C4-C5 -40°; C8-C9-S10-N11 142°; C9-S10-N11-H20 -133°; hydrogen bond N11-H···O3 2.20 Å | 4.43
5: H14-N1-C2-O3 -15°; N1-C2-C4-C5 66°; C8-C9-S10-N11 -25°; C9-S10-N11-H20 -105° | 7.13

**CC(=O)[C@H]1CS[C@]([C@H](N)C(C)C)(P(C)C)[C@@]1(CN)Oc1ccoc1**

1: C1-C2-C4-C5 -12°; S6-C7-C8-N9 -161°; C7-C8-N9-H32 175°; C7-C8-C10-C11 -136°; S6-C7-P13-C14 58°; hydrogen bond N9-H···N18 2.12 Å | 0.00
2: C1-C2-C4-C5 8°; S6-C7-C8-N9 -50°; C7-C8-N9-H32 149°; C7-C8-C10-C11 -157°; S6-C7-P13-C14 58° | 0.45
3: C1-C2-C4-C5 7°; S6-C7-C8-N9 43°; C7-C8-N9-H32 -56°; C7-C8-C10-C11 -162°; S6-C7-P13-C14 -73° | 2.96
4: C1-C2-C4-C5 -7°; S6-C7-C8-N9 -161°; C7-C8-N9-H32 -47°; C7-C8-C10-C11 -137°; S6-C7-P13-C14 -61°; hydrogen bond N9-H···N18 2.14 Å | 6.33
5: C1-C2-C4-C5 166°; S6-C7-C8-N9 44°; C7-C8-N9-H32 59°; C7-C8-C10-C11 -168°; S6-C7-P13-C14 -73° | 6.97